Computed enthalpies of isomers (isolated molecules, 298.15 K)

**C11H11NO5 (±0.03 eV)**

isomer	relative enthalpy (eV)
O=C(O)CC/C(O)=C/c1ccc([N+](=O)[O-])cc1	3.140
COC(=O)CC(=O)O/N=C/Oc1ccccc1	2.710
O=C(O)CCC(=O)OC(=O)Cc1ccncc1	0.000

**C10H10FNO (±0.01 eV)**

isomer	relative enthalpy (eV)
NC(=O)/C=C/c1cccc(CF)c1	0.000
NC(=O)/C=C\c1cccc(CF)c1	0.171

**C10H15NO (±0.01 eV)**

isomer	relative enthalpy (eV)
C=C[C@@H](OC/C=C\C#N)C(C)C	0.020
C=C[C@@H](OC/C=C/C#N)C(C)C	0.000